Vibrations, calculated (isolated molecules, harmonic)

ClN1CC[C@H](Br)C1, C4H7BrClN

Harmonic vibrations (cm^-1): 42, 149, 204, 291, 368, 403, 529, 606, 655, 747, 846, 927, 939, 953, 993, 1038, 1079, 1124, 1191, 1238, 1255, 1265, 1315, 1326, 1347, 1362, 1481, 1489, 1502, 3060, 3070, 3086, 3137, 3147, 3154, 3162
Zero-point energy: 290 kJ/mol
Entropy at 298.15 K (vibrations below 60 cm^-1 counted as 60): 362.6 J/(mol K)
Rotational constants (GHz): 4.132, 0.653, 0.625

ClN1CC[C@H](c2ccccc2)C1, C10H12ClN

Harmonic vibrations (cm^-1): 41, 44, 95, 185, 223, 242, 304, 343, 400, 411, 454, 541, 576, 623, 647, 712, 738, 772, 814, 858, 870, 926, 938, 976, 987, 989, 1006, 1018, 1034, 1052, 1070, 1092, 1108, 1153, 1173, 1196, 1201, 1231, 1246, 1258, 1302, 1317, 1326, 1346, 1352, 1364, 1394, 1488, 1500, 1511, 1528, 1534, 1633, 1654, 2990, 3000, 3076, 3083, 3120, 3123, 3134, 3164, 3172, 3186, 3195, 3208
Zero-point energy: 528 kJ/mol
Entropy at 298.15 K (vibrations below 60 cm^-1 counted as 60): 423.8 J/(mol K)
Rotational constants (GHz): 2.190, 0.380, 0.373